Reaction enthalpies from bond strengths (computed, isolated molecules, 298.15 K, bond dissociation enthalpies in kJ/mol, ±2 kJ/mol)

OC1CCCC(O)N1 + ClCl → OC1CC(Cl)CC(O)N1 + Cl; broken C-H in OC1CCCC(O)N1 414, Cl-Cl in ClCl 242; formed C-Cl in OC1CC(Cl)CC(O)N1 360, H-Cl in Cl 431; ΔH 656 - 791 = -135 kJ/mol

N#Cc1cc(C=O)on1 + Cl → N#Cc1cc(Cl)on1 + C=O; broken C-C in N#Cc1cc(C=O)on1 426, Cl-H in Cl 431; formed C-Cl in N#Cc1cc(Cl)on1 417, C-H in C=O 368; ΔH 857 - 785 = 72 kJ/mol

CNCC(C)(C)C + OO → CC(C)(C)CO + CNO; broken C-N in CNCC(C)(C)C 347, O-O in OO 210; formed C-O in CC(C)(C)CO 397, N-O in CNO 264; ΔH 557 - 661 = -104 kJ/mol